Bond dissociation enthalpies, computed (isolated molecules, 298.15 K, some bonds left out, from a machine-learned potential, ±0.5 kcal/mol)

CC(C)PCC(C)(C)C

bond  radicals formed                              bond dissociation enthalpy (kcal/mol)
C-C   methyl radical ([CH3]) + C[CH]PCC(C)(C)C     83.9
C-P   isopropyl radical (C[CH]C) + CC(C)(C)C[PH]   68.7
C-P   CC(C)[PH] + [CH2]C(C)(C)C                    71.8
C-C   [CH2]PC(C)C + tert-butyl radical (C[C](C)C)  81.2
C-C   C[C](C)CPC(C)C + methyl radical ([CH3])      84.6
C-H   [CH2]C(C)PCC(C)(C)C + hydrogen atom ([H])    100.1
C-H   C[C](C)PCC(C)(C)C + hydrogen atom ([H])      93.6
P-H   CC(C)[P]CC(C)(C)C + hydrogen atom ([H])      80.6
C-H   CC(C)P[CH]C(C)(C)C + hydrogen atom ([H])     95.5
C-H   [CH2]C(C)(C)CPC(C)C + hydrogen atom ([H])    102.4

O=C(CBr)OCO

bond  radicals formed                           bond dissociation enthalpy (kcal/mol)
C-C   O=[C]OCO + [CH2]Br                        89.9
C-Br  [CH2]C(=O)OCO + bromine atom ([Br])       62.6
C-O   O=[C]CBr + [O]CO                          96.6
C-O   [O]C(=O)CBr + [CH2]O                      93.4
C-O   [CH2]OC(=O)CBr + hydroxyl radical ([OH])  100.7
C-H   O=C([CH]Br)OCO + hydrogen atom ([H])      92.8
C-H   O=C(CBr)O[CH]O + hydrogen atom ([H])      98.5
O-H   [O]COC(=O)CBr + hydrogen atom ([H])       107.5

CC(=O)N(C)CC(=O)O

bond  radicals formed                              bond dissociation enthalpy (kcal/mol)
C-C   methyl radical ([CH3]) + CN([C]=O)CC(=O)O    87.8
C-N   acetyl radical (C[C]=O) + C[N]CC(=O)O        90.6
C-N   CC(=O)[N]CC(=O)O + methyl radical ([CH3])    89.9
C-N   C[N]C(C)=O + [CH2]C(=O)O                     85.5
C-C   [CH2]N(C)C(C)=O + O=[C]O                     84.1
C-O   CC(=O)N(C)C[C]=O + hydroxyl radical ([OH])   109.3
C-H   [CH2]C(=O)N(C)CC(=O)O + hydrogen atom ([H])  98.9
C-H   [CH2]N(CC(=O)O)C(C)=O + hydrogen atom ([H])  93.5
C-H   CC(=O)N(C)[CH]C(=O)O + hydrogen atom ([H])   87.2

NCCC=CO

bond  radicals formed                      bond dissociation enthalpy (kcal/mol)
C-N   amino radical ([NH2]) + [CH2]CC=CO   89.9
C-C   [CH2]N + [CH2]C=CO                   70.6
C-C   [CH2]CN + [CH]=CO                    106.7
C-O   [CH]=CCCN + hydroxyl radical ([OH])  113.2
N-H   [NH]CCC=CO + hydrogen atom ([H])     100.1
C-H   N[CH]CC=CO + hydrogen atom ([H])     94.2
C-H   NC[CH]C=CO + hydrogen atom ([H])     82.9
C-H   NCC[C]=CO + hydrogen atom ([H])      110.2
C-H   NCCC=[C]O + hydrogen atom ([H])      108.7
O-H   NCCC=C[O] + hydrogen atom ([H])      86.2

CC(=O)c1ccnc(Cc2ccccc2)n1

bond  radicals formed                                      bond dissociation enthalpy (kcal/mol)
C-C   methyl radical ([CH3]) + O=[C]c1ccnc(Cc2ccccc2)n1    89.4
C-C   acetyl radical (C[C]=O) + [c]1ccnc(Cc2ccccc2)n1      92.2
C-C   CC(=O)c1ccn[c]n1 + benzyl radical ([CH2]c1ccccc1)    90.5
C-C   [CH2]c1nccc(C(C)=O)n1 + phenyl radical ([c]1ccccc1)  93.3
C-H   [CH2]C(=O)c1ccnc(Cc2ccccc2)n1 + hydrogen atom ([H])  95.5
C-H   CC(=O)c1[c]cnc(Cc2ccccc2)n1 + hydrogen atom ([H])    116.5
C-H   CC(=O)c1c[c]nc(Cc2ccccc2)n1 + hydrogen atom ([H])    107.0
C-H   CC(=O)c1ccnc([CH]c2ccccc2)n1 + hydrogen atom ([H])   82.4
C-H   CC(=O)c1ccnc(Cc2[c]cccc2)n1 + hydrogen atom ([H])    112.9
C-H   CC(=O)c1ccnc(Cc2c[c]ccc2)n1 + hydrogen atom ([H])    112.5
C-H   CC(=O)c1ccnc(Cc2cc[c]cc2)n1 + hydrogen atom ([H])    112.9

C=Cc1nc2ccc(C(F)(F)F)cc2[nH]1

bond  radicals formed                                         bond dissociation enthalpy (kcal/mol)
C-C   vinyl radical ([CH]=C) + FC(F)(F)c1ccc2n[c][nH]c2c1     122.4
C-C   C=Cc1nc2cc[c]cc2[nH]1 + F[C](F)F                        111.4
C-F   C=Cc1nc2ccc([C](F)F)cc2[nH]1 + fluorine atom ([F])      119.0
C-H   [CH]=Cc1nc2ccc(C(F)(F)F)cc2[nH]1 + hydrogen atom ([H])  112.7
C-H   C=[C]c1nc2ccc(C(F)(F)F)cc2[nH]1 + hydrogen atom ([H])   107.1
C-H   C=Cc1nc2[c]cc(C(F)(F)F)cc2[nH]1 + hydrogen atom ([H])   115.1
C-H   C=Cc1nc2c[c]c(C(F)(F)F)cc2[nH]1 + hydrogen atom ([H])   114.4
C-H   C=Cc1nc2ccc(C(F)(F)F)[c]c2[nH]1 + hydrogen atom ([H])   114.9
N-H   C=CC1=Nc2ccc(C(F)(F)F)cc2[N]1 + hydrogen atom ([H])     97.8

CCc1cc(C(=O)O)[nH]n1

bond  radicals formed                                   bond dissociation enthalpy (kcal/mol)
C-C   methyl radical ([CH3]) + [CH2]c1cc(C(=O)O)[nH]n1  80.1
C-C   ethyl radical ([CH2]C) + O=C(O)c1c[c]n[nH]1       109.0
C-C   CCc1c[c][nH]n1 + O=[C]O                           113.8
C-O   CCc1cc([C]=O)[nH]n1 + hydroxyl radical ([OH])     110.4
C-H   [CH2]Cc1cc(C(=O)O)[nH]n1 + hydrogen atom ([H])    101.6
C-H   C[CH]c1cc(C(=O)O)[nH]n1 + hydrogen atom ([H])     89.4
C-H   CCc1[c]c(C(=O)O)[nH]n1 + hydrogen atom ([H])      121.0
O-H   CCc1cc(C([O])=O)[nH]n1 + hydrogen atom ([H])      111.8
N-H   CCC1=N[N]C(C(=O)O)=C1 + hydrogen atom ([H])       109.4

CC(C)c1nc(C=O)cs1

bond  radicals formed                              bond dissociation enthalpy (kcal/mol)
C-C   methyl radical ([CH3]) + C[CH]c1nc(C=O)cs1   75.9
C-C   isopropyl radical (C[CH]C) + O=Cc1cs[c]n1    103.5
C-C   CC(C)c1n[c]cs1 + formyl radical ([CH]=O)     100.5
C-H   [CH2]C(C)c1nc(C=O)cs1 + hydrogen atom ([H])  101.8
C-H   C[C](C)c1nc(C=O)cs1 + hydrogen atom ([H])    85.9
C-H   CC(C)c1nc([C]=O)cs1 + hydrogen atom ([H])    92.3
C-H   CC(C)c1nc(C=O)[c]s1 + hydrogen atom ([H])    119.8